# Isomers (calculated, gas phase, 298.15 K)

## C5H10N2O (±0.8 kJ/mol)

isomer	relative enthalpy (kJ/mol)
CO/C=C/C=N/CN	0.0
CO/C=C\C=N\CN	10.4
CO/C=C/C=N\CN	17.3
CO/C=C\C=N/CN	22.6

## C8H13O2P (±2 kJ/mol)

isomer	relative enthalpy (kJ/mol)
CCc1ccc(P(C)(C)=O)o1	0.0
CP(C)[C@H](C=O)/C=C/[C@@H]1CO1	290.3

## C5H7BrO (±0.7 kJ/mol)

isomer	relative enthalpy (kJ/mol)
CC(=O)/C(C)=C/Br	0.0
CC(=O)/C(C)=C\Br	16.6